**Electron affinities of radicals, computed (gas phase, 298.15 K, machine-learned potential, ±0.02 eV)**

| radical | anion | electron affinity (eV) |
| --- | --- | --- |
| Cc1occc1C[O] | Cc1occc1C[O-] | 2.139 |